# Computed bond dissociation enthalpies (gas phase, 298.15 K, ±0.5 kcal/mol)

## O=C(O)C=CC1CCC1

bond  radicals formed           bond dissociation enthalpy (kcal/mol)
C-H   O=C(O)C=C[C]1CCC1 + [H]   81.9
C-H   O=C(O)C=CC1C[CH]C1 + [H]  100.4
C-H   O=C(O)C=CC1[CH]CC1 + [H]  100.8
C-C   [CH]=CC(=O)O + [CH]1CCC1  104.5
C-C   O=[C]O + [CH]=CC1CCC1     105.8
C-O   O=[C]C=CC1CCC1 + [OH]     108.5
C-H   O=C(O)C=[C]C1CCC1 + [H]   108.9
O-H   [O]C(=O)C=CC1CCC1 + [H]   109.3
C-H   O=C(O)[C]=CC1CCC1 + [H]   112.9

## CC(=O)CNCC=O

bond  radicals formed         bond dissociation enthalpy (kcal/mol)
C-C   [CH2]NCC(C)=O + [CH]=O  75.0
C-H   CC(=O)CN[CH]C=O + [H]   75.2
C-N   CC(=O)C[NH] + [CH2]C=O  75.2
C-C   C[C]=O + [CH2]NCC=O     75.5
C-N   [CH2]C(C)=O + [NH]CC=O  77.1
C-H   CC(=O)[CH]NCC=O + [H]   77.2
C-C   [CH3] + O=[C]CNCC=O     84.0
C-H   CC(=O)CNC[C]=O + [H]    88.2
C-H   [CH2]C(=O)CNCC=O + [H]  96.6
N-H   CC(=O)C[N]CC=O + [H]    97.0

## CC(=O)OCC=CCS

bond  radicals formed          bond dissociation enthalpy (kcal/mol)
C-S   [CH2]C=CCOC(C)=O + [SH]  60.7
C-O   CC([O])=O + [CH2]C=CCS   73.6
C-H   CC(=O)OCC=C[CH]S + [H]   83.0
C-H   CC(=O)O[CH]C=CCS + [H]   83.4
S-H   CC(=O)OCC=CC[S] + [H]    88.0
C-C   [CH3] + O=[C]OCC=CCS     94.5
C-C   [CH]=CCOC(C)=O + [CH2]S  95.9
C-H   [CH2]C(=O)OCC=CCS + [H]  98.6
C-O   C[C]=O + [O]CC=CCS       100.5
C-C   [CH2]OC(C)=O + [CH]=CCS  100.8
C-H   CC(=O)OCC=[C]CS + [H]    109.1
C-H   CC(=O)OC[C]=CCS + [H]    109.5

## [N-]=[N+]=NC(=O)CCN

bond  radicals formed                 bond dissociation enthalpy (kcal/mol)
C-N   [N]=[N+]=[N-] + NCC[C]=O        78.9
C-C   [CH2]C(=O)N=[N+]=[N-] + [CH2]N  79.3
C-N   [CH2]CC(=O)N=[N+]=[N-] + [NH2]  86.9
C-C   [N-]=[N+]=N[C]=O + [CH2]CN      91.8
C-H   [N-]=[N+]=NC(=O)C[CH]N + [H]    92.1
C-H   [N-]=[N+]=NC(=O)[CH]CN + [H]    94.7
N-H   [N-]=[N+]=NC(=O)CC[NH] + [H]    101.1

## CC(C)C1C=C1

bond  radicals formed        bond dissociation enthalpy (kcal/mol)
C-C   [CH3] + C[CH]C1C=C1    84.9
C-C   C[CH]C + [CH]1C=C1     88.6
C-H   C[C](C)C1C=C1 + [H]    93.9
C-H   CC(C)[C]1C=C1 + [H]    99.1
C-H   [CH2]C(C)C1C=C1 + [H]  101.9
C-H   CC(C)C1[C]=C1 + [H]    107.6

## CNC(O)C(C)C1CC1

bond  radicals formed            bond dissociation enthalpy (kcal/mol)
C-N   [CH3] + CC(C([NH])O)C1CC1  82.9
C-C   CN[CH]O + C[CH]C1CC1       83.8
C-N   C[NH] + CC([CH]O)C1CC1     85.9
C-C   CNC(O)[CH]C1CC1 + [CH3]    88.6
C-H   [CH2]NC(O)C(C)C1CC1 + [H]  92.8
C-O   CN[CH]C(C)C1CC1 + [OH]     93.8
C-H   CN[C](O)C(C)C1CC1 + [H]    94.3
C-H   CNC(O)[C](C)C1CC1 + [H]    96.7
N-H   C[N]C(O)C(C)C1CC1 + [H]    96.8
C-C   C[CH]C(O)NC + [CH]1CC1     98.1
C-H   [CH2]C(C1CC1)C(O)NC + [H]  101.5
C-H   CNC(O)C(C)[C]1CC1 + [H]    105.9
O-H   CNC([O])C(C)C1CC1 + [H]    106.1
C-H   CNC(O)C(C)C1[CH]C1 + [H]   108.9

## COCCN(C)[N+](=O)[O-]

bond  radicals formed                  bond dissociation enthalpy (kcal/mol)
N-N   C[N]CCOC + O=[N+][O-]            49.1
C-C   [CH2]OC + [CH2]N(C)[N+](=O)[O-]  80.3
C-O   [CH3] + CN(CC[O])[N+](=O)[O-]    84.6
C-N   COCC[N][N+](=O)[O-] + [CH3]      85.9
C-N   [CH2]COC + C[N][N+](=O)[O-]      86.8
C-O   C[O] + [CH2]CN(C)[N+](=O)[O-]    87.5
C-H   [CH2]N(CCOC)[N+](=O)[O-] + [H]   93.6
C-H   CO[CH]CN(C)[N+](=O)[O-] + [H]    94.8
C-H   [CH2]OCCN(C)[N+](=O)[O-] + [H]   97.0
C-H   COC[CH]N(C)[N+](=O)[O-] + [H]    97.3